Computed bond lengths and angles of O=C(C[SiH3])/N=C\F (isolated molecules, atoms numbered as in the SMILES, hydrogens last)

| bond | length (Å) |
| --- | --- |
| O1=C2 | 1.203 |
| C2-C3 | 1.495 |
| C3-Si4 | 1.888 |
| C2-N5 | 1.423 |
| N5=C6 | 1.245 |
| C6-F7 | 1.340 |

| angle | value (degrees) |
| --- | --- |
| O1-C2-C3 | 124.9 |
| O1-C2-N5 | 121.1 |
| C3-C2-N5 | 113.8 |
| C2-C3-Si4 | 112.2 |
| C2-N5-C6 | 121.4 |
| N5-C6-F7 | 123.9 |